Computed electron affinities of radicals (isolated molecules, 298.15 K, from a machine-learned potential, ±0.4 kcal/mol)

radical: anion, electron affinity (kcal/mol)
N[N]C1CCC1: N[N-]C1CCC1, 4.5
N[N]C1CCC1O: N[N-]C1CCC1O, 17.6